Tautomeric equilibria (computed, gas phase, 298.15 K, machine-learned potential, ±1.7 kJ/mol):

tautomer A: tautomer B | ΔH (A to B) (kJ/mol) | ΔG (A to B) (kJ/mol)
O=C1SC=CC1=CNO: ON=Cc1ccsc1O | -18 | -19
O=NCc1ccsc1O: ON=Cc1ccsc1O | -93 | -92
O=NCC1C=CSC1=O: ON=Cc1ccsc1O | -89 | -84
O=C1SC=CC1C=NO: ON=Cc1ccsc1O | -29 | -26